Torsional energies (computed, isolated molecules, the rest relaxed at each angle, atoms numbered as in the SMILES, hydrogens last, machine-learned potential, ±0.4 kJ/mol):

O=C1OC[C@@H]([N+](=O)[O-])[C@@H]1c1ccc(Cl)cc1

C4-C5-N6-O7 angle (degrees): energy (kJ/mol)
-165: 5.6
-150: 3.3
-135: 1.3
-120: 0.2
-105: 0.0
-90: 0.3
-75: 0.7
-60: 1.4
-45: 2.6
-30: 4.6
-15: 6.5
0: 7.0
15: 5.9
30: 3.8
45: 1.6
60: 0.2
75: 0.0
90: 0.3
105: 0.8
120: 1.4
135: 2.6
150: 4.3
165: 6.4
180: 7.1

FC(F)(F)/C=C/Br

F1-C2-C5-C6 angle (degrees): energy (kJ/mol)
-165: 6.4
-150: 3.3
-135: 0.8
-120: 0.0
-105: 1.0
-90: 3.5
-75: 6.5
-60: 7.9
-45: 6.4
-30: 3.4
-15: 0.9
0: 0.0
15: 0.9
30: 3.4
45: 6.4
60: 7.9
75: 6.5
90: 3.5
105: 1.0
120: 0.0
135: 0.8
150: 3.3
165: 6.4
180: 7.9

C/C(=N/O)S(C)(=O)=O

C1-C2-S5-C6 angle (degrees): energy (kJ/mol)
-165: 2.3
-150: 1.1
-135: 0.0
-120: 0.1
-105: 3.5
-90: 10.2
-75: 16.8
-60: 20.0
-45: 19.8
-30: 18.4
-15: 17.0
0: 16.4
15: 17.0
30: 18.4
45: 19.8
60: 20.0
75: 16.8
90: 10.2
105: 3.5
120: 0.1
135: 0.0
150: 1.1
165: 2.3
180: 2.9

C[S@@](=O)[C@@H]1CC[C@@H](C2CCC2)C1=O

C6-C7-C8-C9 angle (degrees): energy (kJ/mol)
-165: 1.3
-150: 6.4
-135: 13.3
-120: 17.7
-105: 15.1
-90: 8.7
-75: 3.8
-60: 3.3
-45: 7.7
-30: 13.3
-15: 15.9
0: 18.6
15: 19.5
30: 15.9
45: 9.1
60: 3.6
75: 2.6
90: 6.2
105: 11.6
120: 14.4
135: 12.5
150: 7.8
165: 2.7
180: 0.0

O=C=C(CBr)c1ccncc1

C2-C3-C6-C7 angle (degrees): energy (kJ/mol)
-165: 0.2
-150: 2.5
-135: 6.6
-120: 11.7
-105: 14.7
-90: 15.6
-75: 14.5
-60: 11.3
-45: 6.3
-30: 2.3
-15: 0.2
0: 0.0
15: 0.2
30: 2.3
45: 6.3
60: 11.3
75: 14.5
90: 15.6
105: 14.7
120: 11.7
135: 6.6
150: 2.5
165: 0.2
180: 0.0

CCc1cc(CF)[nH]n1

C4-C5-C6-F7 angle (degrees): energy (kJ/mol)
-165: 1.5
-150: 0.9
-135: 0.5
-120: 0.0
-105: 0.5
-90: 1.2
-75: 2.8
-60: 4.9
-45: 7.0
-30: 8.0
-15: 8.7
0: 9.0
15: 8.7
30: 8.0
45: 7.0
60: 4.9
75: 2.8
90: 1.2
105: 0.5
120: 0.0
135: 0.5
150: 0.9
165: 1.5
180: 1.9